Binding of pairs of molecules (computed, gas phase, best geometry found, against the relaxed molecules far apart, ±0.4 kJ/mol)

pair,binding energy (kJ/mol)
C=C(C)C#CC with Oc1ccccc1,28